## Bond strengths of CC(N)CCN(C)C (calculated, isolated molecules, 298.15 K, ±0.5 kcal/mol)

bond,radicals formed,bond dissociation enthalpy (kcal/mol)
C-H,[CH2]C(N)CCN(C)C + hydrogen atom ([H]),102.5
N-H,CC([NH])CCN(C)C + hydrogen atom ([H]),100.7
C-H,CC(N)[CH]CN(C)C + hydrogen atom ([H]),99.4
C-H,[CH2]N(C)CCC(C)N + hydrogen atom ([H]),93.4
C-H,CC(N)C[CH]N(C)C + hydrogen atom ([H]),92.5
C-H,C[C](N)CCN(C)C + hydrogen atom ([H]),92.4
C-N,C[CH]CCN(C)C + amino radical ([NH2]),86.8
C-C,methyl radical ([CH3]) + CN(C)CC[CH]N,84.1
C-C,C[CH]N + [CH2]CN(C)C,83.0
C-C,[CH2]C(C)N + [CH2]N(C)C,82.2
C-N,[CH2]CC(C)N + C[N]C,79.4
C-N,C[N]CCC(C)N + methyl radical ([CH3]),78.3